## Bond dissociation enthalpies, calculated (isolated molecules, 298.15 K, ±2 kJ/mol)

### CC(C)(C)CS(=O)(=O)NCCO

bond: radicals formed | bond dissociation enthalpy (kJ/mol)
N-S: CC(C)(C)C[S](=O)=O + [NH]CCO | 306
C-S: [CH2]C(C)(C)C + O=[S](=O)NCCO | 308
C-C: [CH2]NS(=O)(=O)CC(C)(C)C + [CH2]O | 349
C-C: [CH3] (methyl radical) + C[C](C)CS(=O)(=O)NCCO | 356
C-C: C[C](C)C (tert-butyl radical) + [CH2]S(=O)(=O)NCCO | 369
C-N: CC(C)(C)CS([NH])(=O)=O + [CH2]CO | 377
C-H: CC(C)(C)CS(=O)(=O)NC[CH]O + [H] (hydrogen atom) | 393
C-H: CC(C)(C)CS(=O)(=O)N[CH]CO + [H] (hydrogen atom) | 394
C-O: [CH2]CNS(=O)(=O)CC(C)(C)C + [OH] (hydroxyl radical) | 402
C-H: CC(C)(C)[CH]S(=O)(=O)NCCO + [H] (hydrogen atom) | 414
N-H: CC(C)(C)CS(=O)(=O)[N]CCO + [H] (hydrogen atom) | 416
C-H: [CH2]C(C)(C)CS(=O)(=O)NCCO + [H] (hydrogen atom) | 431
O-H: CC(C)(C)CS(=O)(=O)NCC[O] + [H] (hydrogen atom) | 443

### CC(C)(C)CS(=O)(=O)NCCl

N-S: CC(C)(C)C[S](=O)=O + [NH]CCl | 310
C-S: [CH2]C(C)(C)C + O=[S](=O)NCCl | 315
C-Cl: [CH2]NS(=O)(=O)CC(C)(C)C + [Cl] (chlorine atom) | 339
C-C: [CH3] (methyl radical) + C[C](C)CS(=O)(=O)NCCl | 353
C-N: CC(C)(C)CS([NH])(=O)=O + [CH2]Cl | 370
C-C: C[C](C)C (tert-butyl radical) + [CH2]S(=O)(=O)NCCl | 370
C-H: CC(C)(C)CS(=O)(=O)N[CH]Cl + [H] (hydrogen atom) | 403
C-H: CC(C)(C)[CH]S(=O)(=O)NCCl + [H] (hydrogen atom) | 413
C-H: [CH2]C(C)(C)CS(=O)(=O)NCCl + [H] (hydrogen atom) | 430
N-H: CC(C)(C)CS(=O)(=O)[N]CCl + [H] (hydrogen atom) | 438

### CC(C)(C)CS(=O)(=O)NCN

C-S: [CH2]C(C)(C)C + NCN[S](=O)=O | 309
N-S: CC(C)(C)C[S](=O)=O + [NH]CN | 311
C-C: [CH3] (methyl radical) + C[C](C)CS(=O)(=O)NCN | 352
C-N: [CH2]NS(=O)(=O)CC(C)(C)C + [NH2] (amino radical) | 357
C-N: CC(C)(C)CS([NH])(=O)=O + [CH2]N | 358
C-C: C[C](C)C (tert-butyl radical) + [CH2]S(=O)(=O)NCN | 376
C-H: CC(C)(C)CS(=O)(=O)N[CH]N + [H] (hydrogen atom) | 387
C-H: CC(C)(C)[CH]S(=O)(=O)NCN + [H] (hydrogen atom) | 418
N-H: CC(C)(C)CS(=O)(=O)[N]CN + [H] (hydrogen atom) | 425
C-H: [CH2]C(C)(C)CS(=O)(=O)NCN + [H] (hydrogen atom) | 431
N-H: CC(C)(C)CS(=O)(=O)NC[NH] + [H] (hydrogen atom) | 432

### CC(C)(C)CS(=O)(=O)NCS

C-S: [CH2]NS(=O)(=O)CC(C)(C)C + [SH] (sulfanyl radical) | 292
N-S: CC(C)(C)C[S](=O)=O + [NH]CS | 304
C-S: [CH2]C(C)(C)C + O=[S](=O)NCS | 313
C-N: CC(C)(C)CS([NH])(=O)=O + [CH2]S | 344
C-C: [CH3] (methyl radical) + C[C](C)CS(=O)(=O)NCS | 357
C-C: C[C](C)C (tert-butyl radical) + [CH2]S(=O)(=O)NCS | 368
S-H: CC(C)(C)CS(=O)(=O)NC[S] + [H] (hydrogen atom) | 370
C-H: CC(C)(C)CS(=O)(=O)N[CH]S + [H] (hydrogen atom) | 387
C-H: CC(C)(C)[CH]S(=O)(=O)NCS + [H] (hydrogen atom) | 414
N-H: CC(C)(C)CS(=O)(=O)[N]CS + [H] (hydrogen atom) | 417
C-H: [CH2]C(C)(C)CS(=O)(=O)NCS + [H] (hydrogen atom) | 429

### CC(C)(C)CS(=O)(=O)NCc1ccccc1

C-S: [CH2]C(C)(C)C + O=[S](=O)NCc1ccccc1 | 313
N-S: CC(C)(C)C[S](=O)=O + [NH]Cc1ccccc1 | 315
C-N: CC(C)(C)CS([NH])(=O)=O + [CH2]c1ccccc1 (benzyl radical) | 324
C-H: CC(C)(C)CS(=O)(=O)N[CH]c1ccccc1 + [H] (hydrogen atom) | 353
C-C: [CH3] (methyl radical) + C[C](C)CS(=O)(=O)NCc1ccccc1 | 359
C-C: C[C](C)C (tert-butyl radical) + [CH2]S(=O)(=O)NCc1ccccc1 | 373
C-C: [CH2]NS(=O)(=O)CC(C)(C)C + [c]1ccccc1 (phenyl radical) | 415
C-H: CC(C)(C)[CH]S(=O)(=O)NCc1ccccc1 + [H] (hydrogen atom) | 416
N-H: CC(C)(C)CS(=O)(=O)[N]Cc1ccccc1 + [H] (hydrogen atom) | 425
C-H: [CH2]C(C)(C)CS(=O)(=O)NCc1ccccc1 + [H] (hydrogen atom) | 430
C-H: CC(C)(C)CS(=O)(=O)NCc1c[c]ccc1 + [H] (hydrogen atom) | 472
C-H: CC(C)(C)CS(=O)(=O)NCc1cc[c]cc1 + [H] (hydrogen atom) | 473
C-H: CC(C)(C)CS(=O)(=O)NCc1[c]cccc1 + [H] (hydrogen atom) | 473

### CC(C)CNS(=O)(=O)CC#N

C-S: CC(C)CN[S](=O)=O + [CH2]C#N | 261
N-S: CC(C)C[NH] + N#CC[S](=O)=O | 327
C-C: C[CH]C (isopropyl radical) + [CH2]NS(=O)(=O)CC#N | 354
C-C: [CH3] (methyl radical) + C[CH]CNS(=O)(=O)CC#N | 373
C-N: [CH2]C(C)C + N#CCS([NH])(=O)=O | 387
C-H: CC(C)[CH]NS(=O)(=O)CC#N + [H] (hydrogen atom) | 398
C-H: CC(C)CNS(=O)(=O)[CH]C#N + [H] (hydrogen atom) | 402
C-H: C[C](C)CNS(=O)(=O)CC#N + [H] (hydrogen atom) | 407
C-H: [CH2]C(C)CNS(=O)(=O)CC#N + [H] (hydrogen atom) | 425
N-H: CC(C)C[N]S(=O)(=O)CC#N + [H] (hydrogen atom) | 425
C-C: [CH2]S(=O)(=O)NCC(C)C + [C]#N | 494